Electron affinities of radicals (calculated, isolated molecules, 298.15 K, ±2 kJ/mol):

radical	anion	electron affinity (kJ/mol)
N#C[CH]OC(=O)CN	N#C[CH-]OC(=O)CN	174
N#CCOC(=O)C[NH]	N#CCOC(=O)C[NH-]	167
N#C[CH]OC(=O)CO	N#C[CH-]OC(=O)CO	196
N#CCOC(=O)[CH]O	N#CCOC(=O)[CH-]O	172
N#CCOC(=O)C[O]	N#CCOC(=O)C[O-]	284
[NH]C(=O)CC(=O)OCO	[NH-]C(=O)CC(=O)OCO	317
NC(=O)[CH]C(=O)OCO	NC(=O)[CH-]C(=O)OCO	290
[NH]C(=O)CC(=O)OCS	[NH-]C(=O)CC(=O)OCS	316
NC(=O)[CH]C(=O)OCS	NC(=O)[CH-]C(=O)OCS	286
NC(=O)CC(=O)OC[S]	NC(=O)CC(=O)OC[S-]	264
[NH]C(=O)COC(=O)CS	[NH-]C(=O)COC(=O)CS	315
NC(=O)[CH]OC(=O)CS	NC(=O)[CH-]OC(=O)CS	177
NC(=O)COC(=O)[CH]S	NC(=O)COC(=O)[CH-]S	216
NC(=O)COC(=O)C[S]	NC(=O)COC(=O)C[S-]	296
[NH]CC(=O)OCBr	[NH-]CC(=O)OCBr	151
N[CH]C(=O)OCBr	N[CH-]C(=O)OCBr	151
[NH]CC(=O)OCC(=O)O	[NH-]CC(=O)OCC(=O)O	134
N[CH]C(=O)OCC(=O)O	N[CH-]C(=O)OCC(=O)O	196
NCC(=O)O[CH]C(=O)O	NCC(=O)O[CH-]C(=O)O	196
NCC(=O)OCC([O])=O	NCC(=O)OCC(=O)[O-]	384
[NH]CC(=O)OCCO	[NH-]CC(=O)OCCO	166
N[CH]C(=O)OCCO	N[CH-]C(=O)OCCO	144
NCC(=O)OCC[O]	NCC(=O)OCC[O-]	214